Computed conformers of C1C[C@H]2CNC[C@@H]2[C@H](CS[C@H]2CC[C@@H]3NCC[C@H]32)CN1 (isolated molecules, atoms numbered as in the SMILES, hydrogens last, ±0.4 kJ/mol):

conformer	shape	energy above the lowest (kJ/mol)
1	C7-C8-C9-S10 168°; C8-C9-S10-C11 -81°; C9-S10-C11-C12 165°	0.00
2	C7-C8-C9-S10 -71°; C8-C9-S10-C11 101°; C9-S10-C11-C12 81°	7.50
3	C7-C8-C9-S10 179°; C8-C9-S10-C11 -71°; C9-S10-C11-C12 96°	9.02
4	C7-C8-C9-S10 178°; C8-C9-S10-C11 -101°; C9-S10-C11-C12 -48°	12.57
5	C7-C8-C9-S10 -63°; C8-C9-S10-C11 173°; C9-S10-C11-C12 -58°	13.33